Conformers of Cc1ccc([C@@](N)(O)Cc2ccc(N)cc2)cc1, calculated (isolated molecules, atoms numbered as in the SMILES, hydrogens last, ±0.4 kJ/mol)

conformer: shape | relative energy (kJ/mol)
- 1: C4-C5-C6-N7 42°; C5-C6-N7-H24 63°; C5-C6-O8-H26 172°; C5-C6-C9-C10 -178°; C6-C9-C10-C11 89° | 0.0
- 2: C4-C5-C6-N7 30°; C5-C6-N7-H24 176°; C5-C6-O8-H26 -48°; C5-C6-C9-C10 -56°; C6-C9-C10-C11 96° | 4.2
- 3: C4-C5-C6-N7 -153°; C5-C6-N7-H24 58°; C5-C6-O8-H26 -59°; C5-C6-C9-C10 174°; C6-C9-C10-C11 81° | 4.3
- 4: C4-C5-C6-N7 31°; C5-C6-N7-H24 -76°; C5-C6-O8-H26 -165°; C5-C6-C9-C10 63°; C6-C9-C10-C11 92° | 5.8
- 5: C4-C5-C6-N7 30°; C5-C6-N7-H24 172°; C5-C6-O8-H26 -57°; C5-C6-C9-C10 51°; C6-C9-C10-C11 82° | 5.9